A relaxed molecule, calculated positions (nm). Atoms in the order of the SMILES, hydrogens last

O=C/C(CCO)=N\O

{"atoms": ["O", "C", "C", "C", "C", "O", "N", "O", "H", "H", "H", "H", "H", "H", "H"],
 "positions": [[-0.0798, 0.1984, -0.1929], [0.0157, 0.1264, -0.1742], [0.0183, 0.0316, -0.0588], [-0.0987, 0.0322, 0.035], [-0.0966, -0.0789, 0.1384], [0.0089, -0.0655, 0.2317], [0.1151, -0.0493, -0.0356], [0.2171, -0.0414, -0.1306], [0.103, 0.1279, -0.2401], [-0.1023, 0.1293, 0.0848], [-0.1896, 0.0257, -0.0252], [-0.1888, -0.0752, 0.1961], [-0.0922, -0.176, 0.0883], [0.0901, -0.0781, 0.182], [0.2796, -0.1071, -0.0992]]}

Bonds of each atom but hydrogen, with their lengths:
O1: C2 0.1211
C2: O1 0.1211, C3 0.1494, H9 0.1094
C3: C2 0.1494, C4 0.1500, N7 0.1283
C4: C3 0.1500, C5 0.1518, H10 0.1092, H11 0.1092
C5: C4 0.1518, O6 0.1415, H12 0.1088, H13 0.1094
O6: C5 0.1415, H14 0.0960
N7: C3 0.1283, O8 0.1396
O8: N7 0.1396, H15 0.0960

Double bonds: O1=C2, C3=N7

C3=N7 Z: C2 and O8 on the same side